**Calculated bond dissociation enthalpies (gas phase, 298.15 K, from a machine-learned potential, ±0.5 kcal/mol)**

CSCC(=O)c1cccc(C(C)=O)c1

bond	radicals formed	bond dissociation enthalpy (kcal/mol)
C-S	methyl radical ([CH3]) + CC(=O)c1cccc(C(=O)C[S])c1	75.3
C-S	C[S] + [CH2]C(=O)c1cccc(C(C)=O)c1	67.5
C-C	[CH2]SC + CC(=O)c1cccc([C]=O)c1	77.0
C-C	CSC[C]=O + CC(=O)c1c[c]ccc1	98.5
C-C	CSCC(=O)c1c[c]ccc1 + acetyl radical (C[C]=O)	97.9
C-C	CSCC(=O)c1cccc([C]=O)c1 + methyl radical ([CH3])	85.6
C-H	[CH2]SCC(=O)c1cccc(C(C)=O)c1 + hydrogen atom ([H])	94.5
C-H	CS[CH]C(=O)c1cccc(C(C)=O)c1 + hydrogen atom ([H])	83.5
C-H	CSCC(=O)c1[c]ccc(C(C)=O)c1 + hydrogen atom ([H])	111.7
C-H	CSCC(=O)c1c[c]cc(C(C)=O)c1 + hydrogen atom ([H])	113.0
C-H	CSCC(=O)c1cc[c]c(C(C)=O)c1 + hydrogen atom ([H])	112.2
C-H	[CH2]C(=O)c1cccc(C(=O)CSC)c1 + hydrogen atom ([H])	96.5
C-H	CSCC(=O)c1[c]c(C(C)=O)ccc1 + hydrogen atom ([H])	110.6

NC(=O)c1ccc2cccc(C(N)=O)c2c1

bond	radicals formed	bond dissociation enthalpy (kcal/mol)
C-N	amino radical ([NH2]) + NC(=O)c1cccc2ccc([C]=O)cc12	99.3
C-C	N[C]=O + NC(=O)c1cccc2cc[c]cc12	102.0
C-C	NC(=O)c1ccc2ccc[c]c2c1 + N[C]=O	100.4
C-N	NC(=O)c1ccc2cccc([C]=O)c2c1 + amino radical ([NH2])	97.5
N-H	[NH]C(=O)c1ccc2cccc(C(N)=O)c2c1 + hydrogen atom ([H])	111.7
C-H	NC(=O)c1[c]cc2cccc(C(N)=O)c2c1 + hydrogen atom ([H])	113.4
C-H	NC(=O)c1c[c]c2cccc(C(N)=O)c2c1 + hydrogen atom ([H])	113.2
C-H	NC(=O)c1ccc2[c]ccc(C(N)=O)c2c1 + hydrogen atom ([H])	113.3
C-H	NC(=O)c1ccc2c[c]cc(C(N)=O)c2c1 + hydrogen atom ([H])	113.1
C-H	NC(=O)c1ccc2cc[c]c(C(N)=O)c2c1 + hydrogen atom ([H])	111.5
N-H	[NH]C(=O)c1cccc2ccc(C(N)=O)cc12 + hydrogen atom ([H])	113.0
C-H	NC(=O)c1[c]c2c(C(N)=O)cccc2cc1 + hydrogen atom ([H])	110.4

O=CC=CC=Cc1cccs1

bond	radicals formed	bond dissociation enthalpy (kcal/mol)
C-C	formyl radical ([CH]=O) + [CH]=CC=Cc1cccs1	99.5
C-C	[CH]=CC=O + [CH]=Cc1cccs1	120.6
C-C	[CH]=CC=CC=O + [c]1cccs1	125.0
C-H	O=[C]C=CC=Cc1cccs1 + hydrogen atom ([H])	90.3
C-H	O=C[C]=CC=Cc1cccs1 + hydrogen atom ([H])	113.5
C-H	O=CC=[C]C=Cc1cccs1 + hydrogen atom ([H])	98.3
C-H	O=CC=C[C]=Cc1cccs1 + hydrogen atom ([H])	102.4
C-H	O=CC=CC=[C]c1cccs1 + hydrogen atom ([H])	104.8
C-H	O=CC=CC=Cc1[c]ccs1 + hydrogen atom ([H])	115.8
C-H	O=CC=CC=Cc1c[c]cs1 + hydrogen atom ([H])	115.8
C-H	O=CC=CC=Cc1cc[c]s1 + hydrogen atom ([H])	117.7

CP(C)c1cnsc1

bond	radicals formed	bond dissociation enthalpy (kcal/mol)
C-P	methyl radical ([CH3]) + C[P]c1cnsc1	70.4
C-P	C[P]C + [c]1cnsc1	90.2
C-H	[CH2]P(C)c1cnsc1 + hydrogen atom ([H])	97.3
C-H	CP(C)c1[c]nsc1 + hydrogen atom ([H])	109.9
C-H	CP(C)c1[c]snc1 + hydrogen atom ([H])	116.7

C(#Cn1ncnn1)c1ccccc1

bond	radicals formed	bond dissociation enthalpy (kcal/mol)
C-N	[C]#Cc1ccccc1 + C1=N[N]N=N1	120.7
C-C	[C]#Cn1ncnn1 + phenyl radical ([c]1ccccc1)	139.3
C-H	C(#Cn1n[c]nn1)c1ccccc1 + hydrogen atom ([H])	121.5
C-H	C(#Cn1ncnn1)c1[c]cccc1 + hydrogen atom ([H])	114.2
C-H	C(#Cn1ncnn1)c1c[c]ccc1 + hydrogen atom ([H])	113.1
C-H	C(#Cn1ncnn1)c1cc[c]cc1 + hydrogen atom ([H])	113.1

NCC1CCC(S)C1

bond	radicals formed	bond dissociation enthalpy (kcal/mol)
C-N	amino radical ([NH2]) + [CH2]C1CCC(S)C1	85.9
C-C	[CH2]N + SC1C[CH]CC1	79.2
C-S	NCC1C[CH]CC1 + sulfanyl radical ([SH])	72.0
N-H	[NH]CC1CCC(S)C1 + hydrogen atom ([H])	98.9
C-H	N[CH]C1CCC(S)C1 + hydrogen atom ([H])	92.4
C-H	NC[C]1CCC(S)C1 + hydrogen atom ([H])	95.7
C-H	NCC1[CH]CC(S)C1 + hydrogen atom ([H])	97.0
C-H	NCC1C[CH]C(S)C1 + hydrogen atom ([H])	96.3
C-H	NCC1CC[C](S)C1 + hydrogen atom ([H])	91.2
S-H	NCC1CCC([S])C1 + hydrogen atom ([H])	87.6
C-H	NCC1[CH]C(S)CC1 + hydrogen atom ([H])	94.5

CSc1nccc(C(=O)O)n1

bond	radicals formed	bond dissociation enthalpy (kcal/mol)
C-S	methyl radical ([CH3]) + O=C(O)c1ccnc([S])n1	78.2
C-S	C[S] + O=C(O)c1ccn[c]n1	87.9
C-C	CSc1n[c]ccn1 + O=[C]O	100.2
C-O	CSc1nccc([C]=O)n1 + hydroxyl radical ([OH])	113.0
C-H	[CH2]Sc1nccc(C(=O)O)n1 + hydrogen atom ([H])	95.5
C-H	CSc1n[c]cc(C(=O)O)n1 + hydrogen atom ([H])	107.7
C-H	CSc1nc[c]c(C(=O)O)n1 + hydrogen atom ([H])	117.8
O-H	CSc1nccc(C([O])=O)n1 + hydrogen atom ([H])	113.0